## Enthalpies of homolysis, calculated (isolated molecules, 298.15 K, some bonds left out, ±1.9 kJ/mol)

### NC(F)C(=O)O

bond,radicals formed,enthalpy of homolysis (kJ/mol)
O-H,NC(F)C([O])=O + [H],467
C-O,NC(F)[C]=O + [OH],457
N-H,[NH]C(F)C(=O)O + [H],444
C-F,N[CH]C(=O)O + [F],405
C-C,N[CH]F + O=[C]O,370
C-N,[NH2] + O=C(O)[CH]F,369
C-H,N[C](F)C(=O)O + [H],365

### NC(N)C(=O)O

bond,radicals formed,enthalpy of homolysis (kJ/mol)
C-O,NC(N)[C]=O + [OH],459
N-H,[NH]C(N)C(=O)O + [H],423
C-C,N[CH]N + O=[C]O,358
C-H,N[C](N)C(=O)O + [H],322
C-N,[NH2] + N[CH]C(=O)O,292

### NC(Nc1ccc(F)cc1)C(=O)O

bond,radicals formed,enthalpy of homolysis (kJ/mol)
C-F,NC(Nc1cc[c]cc1)C(=O)O + [F],523
C-H,NC(Nc1c[c]c(F)cc1)C(=O)O + [H],481
C-H,NC(Nc1[c]cc(F)cc1)C(=O)O + [H],471
C-O,NC([C]=O)Nc1ccc(F)cc1 + [OH],456
N-H,[NH]C(Nc1ccc(F)cc1)C(=O)O + [H],425
C-N,[NH]C(N)C(=O)O + Fc1cc[c]cc1,416
N-H,NC([N]c1ccc(F)cc1)C(=O)O + [H],366
C-C,N[CH]Nc1ccc(F)cc1 + O=[C]O,345
C-H,N[C](Nc1ccc(F)cc1)C(=O)O + [H],317
C-N,[NH2] + O=C(O)[CH]Nc1ccc(F)cc1,279
C-N,N[CH]C(=O)O + [NH]c1ccc(F)cc1,227

### NC(S)C(=O)O

bond,radicals formed,enthalpy of homolysis (kJ/mol)
C-O,NC(S)[C]=O + [OH],459
N-H,[NH]C(S)C(=O)O + [H],425
S-H,NC([S])C(=O)O + [H],370
C-C,N[CH]S + O=[C]O,342
C-H,N[C](S)C(=O)O + [H],329
C-N,[NH2] + O=C(O)[CH]S,301
C-S,N[CH]C(=O)O + [SH],229

### NCNC([SiH3])C(=O)O

bond,radicals formed,enthalpy of homolysis (kJ/mol)
C-O,NCNC([SiH3])[C]=O + [OH],454
N-H,[NH]CNC([SiH3])C(=O)O + [H],425
N-H,NC[N]C([SiH3])C(=O)O + [H],395
Si-H,NCNC([SiH2])C(=O)O + [H],388
C-H,N[CH]NC([SiH3])C(=O)O + [H],386
C-N,[NH2] + [CH2]NC([SiH3])C(=O)O,348
C-C,NCN[CH][SiH3] + O=[C]O,337
C-H,NCN[C]([SiH3])C(=O)O + [H],323
C-N,[NH]CN + O=C(O)[CH][SiH3],319
C-N,[CH2]N + [NH]C([SiH3])C(=O)O,318
C-Si,NCN[CH]C(=O)O + [SiH3],267

### NNC(F)C(=O)O

bond,radicals formed,enthalpy of homolysis (kJ/mol)
C-O,NNC(F)[C]=O + [OH],457
C-F,NN[CH]C(=O)O + [F],406
C-H,NN[C](F)C(=O)O + [H],369
C-C,NN[CH]F + O=[C]O,365
N-H,[NH]NC(F)C(=O)O + [H],356
N-H,N[N]C(F)C(=O)O + [H],347
N-N,[NH2] + [NH]C(F)C(=O)O,290
C-N,[NH]N + O=C(O)[CH]F,284

### Nc1ccc(C(NC2CO2)C(=O)O)cc1

bond,radicals formed,enthalpy of homolysis (kJ/mol)
C-H,Nc1[c]cc(C(NC2CO2)C(=O)O)cc1 + [H],479
C-H,Nc1c[c]c(C(NC2CO2)C(=O)O)cc1 + [H],476
C-O,Nc1ccc(C([C]=O)NC2CO2)cc1 + [OH],459
C-N,[NH2] + O=C(O)C(NC1CO1)c1cc[c]cc1,437
C-H,Nc1ccc(C(NC2[CH]O2)C(=O)O)cc1 + [H],430
C-H,Nc1ccc(C(N[C]2CO2)C(=O)O)cc1 + [H],425
N-H,Nc1ccc(C([N]C2CO2)C(=O)O)cc1 + [H],408
C-N,[NH]C(C(=O)O)c1ccc(N)cc1 + [CH]1CO1,397
N-H,[NH]c1ccc(C(NC2CO2)C(=O)O)cc1 + [H],381
C-C,Nc1cc[c]cc1 + O=C(O)[CH]NC1CO1,356
C-H,Nc1ccc([C](NC2CO2)C(=O)O)cc1 + [H],324
C-C,Nc1ccc([CH]NC2CO2)cc1 + O=[C]O,314
C-N,Nc1ccc([CH]C(=O)O)cc1 + [NH]C1CO1,277

### Nc1ccc(C(NCCl)C(=O)O)cc1

bond,radicals formed,enthalpy of homolysis (kJ/mol)
C-H,Nc1[c]cc(C(NCCl)C(=O)O)cc1 + [H],474
C-H,Nc1c[c]c(C(NCCl)C(=O)O)cc1 + [H],474
C-O,Nc1ccc(C([C]=O)NCCl)cc1 + [OH],458
C-N,[NH2] + O=C(O)C(NCCl)c1cc[c]cc1,432
N-H,Nc1ccc(C([N]CCl)C(=O)O)cc1 + [H],422
C-H,Nc1ccc(C(N[CH]Cl)C(=O)O)cc1 + [H],399
N-H,[NH]c1ccc(C(NCCl)C(=O)O)cc1 + [H],376
C-N,[NH]C(C(=O)O)c1ccc(N)cc1 + [CH2]Cl,362
C-C,Nc1cc[c]cc1 + O=C(O)[CH]NCCl,358
C-Cl,[CH2]NC(C(=O)O)c1ccc(N)cc1 + [Cl],341
C-H,Nc1ccc([C](NCCl)C(=O)O)cc1 + [H],332
C-C,Nc1ccc([CH]NCCl)cc1 + O=[C]O,311
C-N,Nc1ccc([CH]C(=O)O)cc1 + [NH]CCl,292